## Electron affinities of radicals, calculated (isolated molecules, 298.15 K, ±2 kJ/mol)

radical: anion | electron affinity (kJ/mol)
[CH2]C(=O)NC=CC(C=O)S(C)(=O)=O: [CH2-]C(=O)NC=CC(C=O)S(C)(=O)=O | 230.7
CC(=O)NC=C[C](C=O)S(C)(=O)=O: CC(=O)NC=C[C-](C=O)S(C)(=O)=O | 280.9
CC(=O)[N]C=CC(C=O)S(C)(=O)=O: CC(=O)[N-]C=CC(C=O)S(C)(=O)=O | 302.3